Enthalpies of isomers, computed (isolated molecules, 298.15 K)

**C6H9NO3 (±0.009 eV)**

isomer: ΔH relative to the lowest isomer listed (eV)
CC(=O)N[C@@H](O)/C=C/C=O: 0.000
CC(=O)N[C@@H](O)/C=C\C=O: 0.085

**C5H6FNO3 (±0.009 eV)**

O=C1[C@@H](F)CC[C@@H]1[N+](=O)[O-]: 0.000
O=C1[C@H](F)CC[C@@H]1[N+](=O)[O-]: 0.021

**C7H12O2 (±0.008 eV)**

CC(C)(C)/C=C/C(=O)O: 0.000
CC(C)(C)/C=C\C(=O)O: 0.234

**C13H13NO2 (±0.03 eV)**

CN(C)c1ccc2cccc(C(=O)O)c2c1: 0.000
CC(=O)Oc1ccc2cccc(CN)c2c1: 0.045
N#Cc1ccc(CC(=O)OCC2CC2)cc1: 1.297
C=C(CO/C=C\CO)c1ccc(C#N)cc1: 2.420

**C10H16O3S (±0.01 eV)**

C=C[C@@H]1C[C@H](S(C)(=O)=O)CC[C@H]1C=O: 0.000
C=C[C@@H]1C[C@H](S(C)(=O)=O)CC[C@@H]1C=O: 0.032
C=C[C@@H]1C[C@@H](S(C)(=O)=O)CC[C@H]1C=O: 0.040
C=C[C@@H]1C[C@@H](S(C)(=O)=O)CC[C@@H]1C=O: 0.046

**C7H14BrN (±0.008 eV)**

NC[C@H]1CC[C@H](Br)CC1: 0.000
NC[C@H]1CC[C@@H](Br)CC1: 0.014

**C10H6F5N3O2 (±0.04 eV)**

CC(=O)c1nc(OC(F)(F)F)c(C)c(C(F)(F)C#N)n1: 0.000
OCCc1c(F)c(OC(F)(F)F)c(F)c2cnnnc12: 1.749

**C7H10F2O2S (±0.02 eV)**

C=C[C@@H](OC(=O)CC(F)F)SC: 0.000
CS(=O)(=O)C1=CCC[C@@H]1C(F)F: 0.206
C=CO[C@@H](/C=C/C(F)F)[S@](C)=O: 1.965
C=C(CO/C=C/[S@@](C)=O)C(F)F: 1.981